## Isomers (calculated, isolated molecules, 298.15 K)

### C15H18O3S (±1.2 kJ/mol)

isomer	relative enthalpy (kJ/mol)
O=C(O)[C@H]1CSC[C@@H]2Cc3ccccc3[C@]21CCO	10.0
O=C(O)[C@H]1CSC[C@@H]2Cc3ccccc3[C@@]21CCO	6.6
O=C(O)[C@H]1CSC[C@H]2Cc3ccccc3[C@]21CCO	0.0
O=C(O)[C@H]1CSC[C@H]2Cc3ccccc3[C@@]21CCO	14.4

### C7H10FNO2 (±0.9 kJ/mol)

isomer	relative enthalpy (kJ/mol)
CC(=O)NCC(=O)/C=C\CF	3.1
CC(=O)NCC(=O)/C=C/CF	0.0

### C9H15N5O3S (±3 kJ/mol)

isomer	relative enthalpy (kJ/mol)
O=S(=O)(c1nnno1)[C@H]1CCN[C@H]2NCC[C@H]2C1	270.2
C[C@H]1CO[C@H](Nc2ncnc(S(=O)(=O)CN)n2)C1	0.0
CC(=O)N[C@H](O/C(=N\O)c1nnsn1)C(C)(C)C	134.8
C[C@H]1CC[C@@H]1NC(=O)Nc1nc(S(C)(=O)=O)n[nH]1	3.6
O=S(=O)(Nc1nnc[nH]1)[C@H]1CCC[C@@H](/C=N/O)C1	130.2

### C13H14F2N4O3S2 (±1.4 kJ/mol)

isomer	relative enthalpy (kJ/mol)
CC(C)C(F)(F)c1cc(S(=O)(=O)Nc2ncns2)ccc1/C=N/O	0.0
CC(C)C(F)(F)c1cc(S(=O)(=O)Nc2ncns2)ccc1/C=N\O	12.7

### C8H14O2 (±1.9 kJ/mol)

isomer	relative enthalpy (kJ/mol)
C[C@H]1C[C@@H](CO)CCC1=O	0.0
O=CC[C@H](CO)C1CCC1	124.3
CC(=O)COCC1CCC1	142.1
CC(=O)C/C=C(/C)CCO	59.9
CO/C=C(\O)CC1CCC1	184.3
COC/C=C/C=C/CCO	180.8

### C17H21N3O3 (±1.4 kJ/mol)

isomer	relative enthalpy (kJ/mol)
CCO[C@H]1CCCC[C@@H]1C#Cc1cnc(OC(=O)[C@H]2CN2)nc1	12.9
CCO[C@H]1CCCC[C@@H]1C#Cc1cnc(OC(=O)[C@@H]2CN2)nc1	3.1
CCO[C@H]1CCCC[C@H]1C#Cc1cnc(OC(=O)[C@@H]2CN2)nc1	1.0
CCO[C@H]1CCCC[C@H]1C#Cc1cnc(OC(=O)[C@H]2CN2)nc1	0.0